Vibrations (calculated, gas phase, harmonic):

**C=C[C@@H]1C[C@]2(S(C)(=O)=O)CCC[C@@H]2N1, C10H17NO2S**

Harmonic vibrations (cm^-1): 61, 76, 95, 103, 152, 187, 202, 217, 233, 260, 291, 322, 346, 382, 415, 440, 507, 523, 547, 574, 586, 613, 683, 742, 768, 844, 850, 870, 912, 917, 940, 949, 967, 969, 974, 996, 1012, 1026, 1036, 1042, 1083, 1100, 1122, 1157, 1168, 1183, 1194, 1221, 1258, 1283, 1293, 1313, 1321, 1328, 1341, 1349, 1354, 1362, 1367, 1376, 1414, 1437, 1450, 1462, 1463, 1480, 1484, 1493, 1508, 1691, 2981, 3028, 3048, 3055, 3056, 3059, 3065, 3102, 3112, 3117, 3121, 3148, 3159, 3169, 3179, 3247, 3531
Zero-point energy: 167.1 kcal/mol
Entropy at 298.15 K (vibrations below 60 cm^-1 counted as 60): 480.8 J/(mol K)
Rotational constants (GHz): 0.982, 0.520, 0.422

**C=C[C@@H]1C[C@H]2[C@H](CC[C@@H]2[N+](=O)[O-])S1, C9H13NO2S**

Harmonic vibrations (cm^-1): 45, 53, 69, 76, 142, 201, 239, 269, 319, 332, 348, 377, 416, 500, 555, 618, 636, 688, 706, 723, 761, 787, 865, 883, 902, 939, 944, 956, 965, 984, 1016, 1036, 1052, 1063, 1090, 1108, 1162, 1172, 1180, 1211, 1232, 1257, 1272, 1285, 1308, 1318, 1321, 1327, 1340, 1364, 1365, 1383, 1407, 1464, 1483, 1492, 1501, 1604, 1692, 3032, 3053, 3064, 3067, 3086, 3101, 3113, 3118, 3131, 3133, 3145, 3154, 3242
Zero-point energy: 134.7 kcal/mol
Entropy at 298.15 K (vibrations below 60 cm^-1 counted as 60): 459.5 J/(mol K)
Rotational constants (GHz): 1.674, 0.405, 0.369

**C=C[C@@H]1C[C@@H]2[C@@H](N)N[C@@H](C(=C)O)O[C@]2(C)N1, C11H19N3O2**

Harmonic vibrations (cm^-1): 35, 57, 66, 112, 142, 168, 177, 211, 233, 249, 265, 297, 308, 320, 362, 375, 404, 451, 474, 485, 512, 519, 545, 580, 601, 624, 669, 687, 714, 752, 788, 838, 847, 852, 877, 900, 927, 949, 951, 957, 972, 983, 1012, 1022, 1024, 1037, 1065, 1073, 1097, 1142, 1152, 1171, 1180, 1200, 1225, 1251, 1261, 1276, 1298, 1308, 1313, 1320, 1325, 1342, 1356, 1376, 1396, 1411, 1420, 1433, 1440, 1445, 1450, 1489, 1496, 1505, 1506, 1647, 1691, 1738, 2979, 2989, 3040, 3043, 3058, 3072, 3107, 3120, 3132, 3141, 3157, 3180, 3248, 3286, 3499, 3504, 3538, 3593, 3769
Zero-point energy: 191.0 kcal/mol
Entropy at 298.15 K (vibrations below 60 cm^-1 counted as 60): 512.8 J/(mol K)
Rotational constants (GHz): 0.780, 0.394, 0.365